# Geometry, calculated (isolated molecules, Å, at the energy minimum)

## CC[C@@H](Cl)c1ccc(C(F)(F)F)cc1, C10H10ClF3

Rotational constants (GHz): 1.291, 0.275, 0.258

24
C10H10ClF3
C -2.5066 -1.0007 -1.2322
C -1.9421 -2.0055 -0.2366
C -1.3773 -1.3183 0.9992
Cl -0.8432 -2.5732 2.1758
C -0.2409 -0.3841 0.6929
C -0.3935 0.9828 0.8965
C 0.6225 1.8697 0.5549
C 1.7995 1.3813 0.0065
C 2.9190 2.3186 -0.3345
F 3.8154 2.4025 0.6592
F 3.5868 1.9181 -1.4226
F 2.4815 3.5597 -0.5690
C 1.9695 0.0128 -0.1923
C 0.9524 -0.8632 0.1501
H -3.2854 -0.3908 -0.7726
H -2.9449 -1.5154 -2.0848
H -1.7316 -0.3314 -1.6027
H -2.7188 -2.6986 0.0860
H -1.1530 -2.6004 -0.6983
H -2.1667 -0.7697 1.5095
H -1.3146 1.3611 1.3195
H 0.4955 2.9310 0.7080
H 2.8896 -0.3600 -0.6182
H 1.0867 -1.9264 0.0057

## Cc1ccc2nc(C(F)(F)F)[nH]c2c1, C9H7F3N2

Rotational constants (GHz): 2.123, 0.348, 0.316

21
C9H7F3N2
C 0.7123 -3.4032 0.7822
C 0.6108 -1.9947 0.2653
C 1.3898 -1.6017 -0.8459
C 1.3221 -0.3332 -1.3888
C 0.4425 0.5778 -0.7996
N 0.1803 1.8982 -1.1303
C -0.7103 2.2697 -0.2590
C -1.3193 3.6376 -0.2059
F -1.9617 3.9394 -1.3288
F -0.4069 4.5798 0.0057
F -2.2078 3.6977 0.8010
N -1.0668 1.3006 0.6354
C -0.3291 0.1853 0.3045
C -0.2608 -1.0931 0.8565
H 0.0404 -4.0652 0.2344
H 0.4457 -3.4566 1.8360
H 1.7229 -3.7900 0.6654
H 2.0652 -2.3274 -1.2793
H 1.9266 -0.0442 -2.2358
H -1.7369 1.4016 1.3753
H -0.8588 -1.3785 1.7115

## N#Cc1ccc([C@@H]2CN2c2ccc(Cl)cc2)cc1, C15H11ClN2

Rotational constants (GHz): 1.376, 0.124, 0.120

29
C15H11ClN2
N 5.7706 -2.9830 2.0943
C 4.8735 -2.4174 1.6285
C 3.7615 -1.7191 1.0520
C 3.0082 -0.8400 1.8337
C 1.9303 -0.1711 1.2754
C 1.5930 -0.3703 -0.0634
C 0.4548 0.3520 -0.6807
C 0.3368 1.8411 -0.6381
N -0.5004 1.0058 0.2040
C -1.8723 0.8883 -0.1094
C -2.4595 -0.3748 -0.1745
C -3.8192 -0.5049 -0.4190
C -4.5937 0.6349 -0.5937
Cl -6.2900 0.4754 -0.9019
C -4.0246 1.8985 -0.5254
C -2.6615 2.0225 -0.2842
C 2.3476 -1.2525 -0.8358
C 3.4289 -1.9258 -0.2872
H 3.2683 -0.6929 2.8716
H 1.3273 0.4961 1.8751
H 0.0359 -0.1140 -1.5667
H 1.0927 2.4130 -0.1181
H -0.1304 2.3215 -1.4891
H -1.8477 -1.2546 -0.0271
H -4.2782 -1.4806 -0.4748
H -4.6413 2.7742 -0.6627
H -2.2103 3.0033 -0.2249
H 2.0869 -1.4150 -1.8731
H 4.0128 -2.6104 -0.8847

## CCC(=O)C[SiH3], C4H10OSi

Rotational constants (GHz): 5.420, 1.461, 1.344

16
C4H10OSi
C 0.1098 -1.4879 1.9864
C -0.5048 -0.4380 1.0815
C -0.1674 -0.6372 -0.3799
O 0.4585 -1.5993 -0.7700
C -0.6157 0.4438 -1.3263
Si 0.7450 1.7195 -1.5803
H -0.2485 -2.4803 1.7235
H 1.1929 -1.4967 1.8850
H -0.1407 -1.2918 3.0271
H -1.5955 -0.4303 1.1623
H -0.1857 0.5704 1.3608
H -0.8370 -0.0034 -2.2951
H -1.5037 0.9544 -0.9509
H 0.2510 2.7867 -2.4702
H 1.1127 2.3112 -0.2780
H 1.9292 1.0791 -2.1759

## CC(=O)[C@@H]1NCC[C@@H]1NN, C6H13N3O

Rotational constants (GHz): 1.790, 1.159, 0.794

23
C6H13N3O
C -3.0380 -0.0475 0.2092
C -1.7028 0.1985 0.8512
O -1.5329 0.0923 2.0493
C -0.5735 0.6380 -0.0587
N -0.6246 0.0324 -1.3900
C 0.6544 0.4527 -1.9837
C 1.6826 0.5680 -0.8316
C 0.8561 0.4115 0.4517
N 0.9486 -0.9602 0.9503
N 2.2901 -1.2385 1.3687
H -3.7910 -0.1889 0.9779
H -2.9781 -0.9317 -0.4253
H -3.2976 0.7815 -0.4474
H -0.7168 1.7189 -0.1914
H -0.5677 -0.9721 -1.2484
H 0.5023 1.4233 -2.4575
H 0.9522 -0.2508 -2.7573
H 2.4387 -0.2117 -0.8617
H 2.1947 1.5286 -0.8539
H 1.1370 1.1421 1.2176
H 0.3221 -1.0319 1.7433
H 2.4403 -0.9124 2.3185
H 2.4035 -2.2421 1.3692